Tautomeric equilibria, computed (gas phase, 298.15 K, from a machine-learned potential, ±0.5 kcal/mol)

tautomer A: tautomer B, ΔH (A to B) (kcal/mol), ΔG (A to B) (kcal/mol)
- CC(=O)n1ccnc1C(=O)F: C=C(O)n1ccnc1C(=O)F, 13.9, 14.5
- C=Cc1ccc2ccc(C(N)=O)nc2c1: C=Cc1ccc2ccc(C(=N)O)nc2c1, 11.2, 11.8
- CC(=O)Nc1coc(C)n1: C=C(O)Nc1coc(C)n1, 25.7, 25.9
- CC(=O)Nc1coc(C)n1: C=C1NC(NC(C)=O)=CO1, 29.3, 29.6
- CC(=O)Nc1coc(C)n1: C=C(O)NC1=COC(=C)N1, 54.4, 55.2
- CC(=O)Nc1coc(C)n1: CC(O)=Nc1coc(C)n1, 6.9, 7.7
- CC(=O)CC(=C=O)CS(C)=O: CC(O)=CC(=C=O)CS(C)=O, 3.2, 4.1
- CC(=O)CC(=C=O)CS(C)=O: C=C(O)CC(=C=O)CS(C)=O, 9.1, 10.2
- CC(C)(C)C(CC(F)F)=NO: CC(C)(C)C(CC(F)F)N=O, 17.7, 16.9
- NCC=C(O)CCC(=O)O: NCC=C(O)CC=C(O)O, 24.3, 25.4
- NCC=C(O)CCC(=O)O: NCCC(O)=CC=C(O)O, 18.1, 19.3
- NCC=C(O)CCC(=O)O: NCCC(=O)CCC(=O)O, -8.7, -8.3
- NCC=C(O)CCC(=O)O: NCCC(O)=CCC(=O)O, 0.4, 1.6